Calculated geometry of C=C[C@@H]1SCN(CCO)[C@@]1(C)/C=N/[C@@H]1N[C@@]1(F)CCO, C13H22FN3O2S (isolated molecules, Å, at the energy minimum):

Rotational constants (GHz): 0.601, 0.162, 0.148

42
C13H22FN3O2S
C 2.608 0.493 -2.275
C 2.809 -0.227 -1.172
C 2.373 0.222 0.186
S 3.783 0.187 1.351
C 2.768 -0.635 2.675
N 1.385 -0.496 2.320
C 0.675 0.618 2.954
C 1.038 2.059 2.609
O 2.315 2.456 3.072
C 1.277 -0.655 0.864
C 1.470 -2.137 0.519
C -0.114 -0.292 0.415
N -0.335 0.656 -0.398
C -1.670 0.869 -0.842
N -2.769 0.007 -0.350
C -2.350 -0.105 -1.719
F -1.689 -1.276 -1.967
C -3.249 0.260 -2.858
C -4.343 -0.778 -3.065
O -5.166 -0.919 -1.917
H 2.097 1.445 -2.231
H 2.940 0.142 -3.241
H 3.326 -1.177 -1.230
H 2.006 1.242 0.111
H 3.066 -1.680 2.707
H 2.976 -0.161 3.630
H -0.389 0.484 2.749
H 0.807 0.489 4.029
H 0.319 2.697 3.126
H 0.924 2.246 1.539
H 2.978 2.041 2.504
H 2.489 -2.460 0.727
H 0.783 -2.734 1.117
H 1.268 -2.311 -0.537
H -0.920 -0.919 0.800
H -1.893 1.914 -1.013
H -3.644 0.511 -0.274
H -2.651 0.350 -3.767
H -3.701 1.231 -2.650
H -4.998 -0.460 -3.873
H -3.901 -1.736 -3.346
H -4.699 -1.462 -1.278